A relaxed molecule, computed positions (Å). Atoms in the order of the SMILES, hydrogens last

NC(=O)[C@H]1C(=O)OC[C@H]1[C@@H]1CO1

Double bonds: C2=O3, C5=O6

Angles: N1–C2–O3 124°, N1–C2–C4 116°, O3–C2–C4 120°, C2–C4–C5 118°, C2–C4–C9 115°, C5–C4–C9 103°, C4–C5–O6 128°, C4–C5–O7 109°, O6–C5–O7 122°, C5–O7–C8 110°, O7–C8–C9 106°, C4–C9–C8 100°, C4–C9–C10 113°, C8–C9–C10 113°, C9–C10–C11 123°, C9–C10–O12 116°, C11–C10–O12 59°, C10–C11–O12 59°, C10–O12–C11 62°

atom x y z
N1 -1.877 1.237 1.715
C2 -1.757 0.728 0.476
O3 -2.637 0.119 -0.104
C4 -0.436 1.002 -0.233
C5 0.781 1.332 0.617
O6 0.821 1.898 1.677
O7 1.888 0.903 -0.008
C8 1.544 0.258 -1.255
C9 0.074 -0.127 -1.133
C10 -0.124 -1.495 -0.520
C11 0.835 -2.093 0.412
O12 0.777 -2.512 -0.957
H13 -2.746 1.102 2.198
H14 -1.093 1.693 2.154
H15 -0.612 1.892 -0.847
H16 1.710 0.970 -2.061
H17 2.200 -0.598 -1.377
H18 -0.414 -0.113 -2.105
H19 -1.156 -1.812 -0.459
H20 0.485 -2.827 1.125
H21 1.733 -1.554 0.686